Conformers, calculated (gas phase, atoms numbered as in the SMILES, hydrogens last, from a machine-learned potential, ±0.004 eV):

CNCC(C)(C)c1ncccc1O

conformer	shape	ΔE (eV)
1	C1-N2-C3-C4 169°; N2-C3-C4-C5 43°; C3-C4-C7-N8 -121°; C11-C12-O13-H29 159°; hydrogen bond O13-H···N2 1.67 Å	0.000
2	C1-N2-C3-C4 -101°; N2-C3-C4-C5 169°; C3-C4-C7-N8 -115°; C11-C12-O13-H29 154°; hydrogen bond O13-H···N2 1.69 Å	0.055
3	C1-N2-C3-C4 -153°; N2-C3-C4-C5 -172°; C3-C4-C7-N8 -108°; C11-C12-O13-H29 150°; hydrogen bond O13-H···N2 1.77 Å	0.106
4	C1-N2-C3-C4 -173°; N2-C3-C4-C5 55°; C3-C4-C7-N8 -1°; C11-C12-O13-H29 1°; hydrogen bond N2-H···N8 2.25 Å	0.281
5	C1-N2-C3-C4 178°; N2-C3-C4-C5 171°; C3-C4-C7-N8 -124°; C11-C12-O13-H29 1°	0.324

O=C(O)C[C@H](CO)COc1ccccc1

conformer	shape	ΔE (eV)
1	O1-C2-O3-H16 1°; O1-C2-C4-C5 -8°; C2-C4-C5-C6 -80°; C4-C5-C6-O7 47°; C5-C6-O7-H22 45°; hydrogen bond O7-H···O1 2.16 Å	0.000
2	O1-C2-O3-H16 0°; O1-C2-C4-C5 -10°; C2-C4-C5-C6 -69°; C4-C5-C6-O7 -58°; C5-C6-O7-H22 -174°	0.019
3	O1-C2-O3-H16 1°; O1-C2-C4-C5 7°; C2-C4-C5-C6 -170°; C4-C5-C6-O7 163°; C5-C6-O7-H22 51°	0.025
4	O1-C2-O3-H16 -1°; O1-C2-C4-C5 -27°; C2-C4-C5-C6 68°; C4-C5-C6-O7 -85°; C5-C6-O7-H22 54°; hydrogen bond O7-H···O1 1.87 Å	0.028
5	O1-C2-O3-H16 0°; O1-C2-C4-C5 12°; C2-C4-C5-C6 60°; C4-C5-C6-O7 157°; C5-C6-O7-H22 52°	0.054